Calculated positions (Å) and forces (eV/Å, ±0.009), distorted molecules. Atoms in the order of the SMILES, hydrogens last

C=CC[C@](O)(Cc1ccc([N+](=O)[O-])cc1)OC:

Energy above the relaxed shape: 0.407 eV

32
positions, forces
C -1.697 -1.199 3.900 -0.456 -0.616 0.279
C -1.423 -0.122 3.188 0.351 0.899 0.314
C -2.079 0.249 1.901 0.681 -0.860 0.269
C -1.059 0.383 0.789 -0.861 1.559 -1.447
O -1.860 0.776 -0.367 -0.481 -0.253 2.017
C -0.343 -0.900 0.484 2.664 -0.159 0.604
C 0.578 -0.821 -0.761 -1.330 0.156 1.665
C 0.059 -1.276 -1.964 1.749 0.540 -1.331
C 0.849 -1.141 -3.119 -0.949 -0.432 -0.633
C 2.106 -0.569 -3.027 -0.730 -0.711 -1.469
N 2.931 -0.468 -4.245 -1.085 -0.175 -0.831
O 4.023 0.051 -4.150 0.336 0.000 -0.036
O 2.423 -0.881 -5.302 0.634 0.304 0.916
C 2.594 -0.120 -1.860 1.451 0.829 2.488
C 1.842 -0.237 -0.680 -0.171 -0.369 -1.043
O -0.085 1.383 1.056 -0.232 -0.477 -0.129
C -0.599 2.685 1.362 1.011 -0.199 -1.597
H -2.446 -1.906 3.580 -0.125 -0.112 -0.168
H -1.250 -1.418 4.855 0.259 0.129 0.039
H -0.681 0.569 3.578 0.021 0.015 -0.083
H -2.736 -0.567 1.645 -0.488 -0.034 -0.283
H -2.634 1.168 1.975 -0.285 0.311 0.029
H -1.302 0.804 -1.118 0.994 0.016 -1.093
H -1.054 -1.692 0.355 -0.415 -0.349 -0.020
H 0.308 -1.137 1.384 -0.824 0.129 -0.982
H -0.900 -1.715 -2.071 -0.721 -0.267 0.233
H 0.483 -1.457 -4.111 0.269 0.140 0.777
H 3.601 0.297 -1.803 -0.383 -0.100 -0.161
H 2.229 0.090 0.268 0.034 0.133 0.054
H 0.273 3.341 1.291 -0.170 -0.097 0.172
H -0.972 2.693 2.352 -0.684 0.252 0.901
H -1.306 3.015 0.586 -0.066 -0.202 0.545

Bond to hydrogen, length, relaxed length, force on H away from its neighbour:
C1–H18 1.079 1.082 0.210
C1–H19 1.077 1.080 0.116
C2–H20 1.086 1.084 -0.006
C3–H21 1.078 1.090 0.390
C3–H22 1.076 1.092 0.415
O5–H23 0.936 0.963 1.470
C6–H24 1.072 1.090 0.535
C6–H25 1.136 1.088 -1.277
C8–H26 1.060 1.082 0.739
C9–H27 1.104 1.078 -0.828
C14–H28 1.091 1.078 -0.400
C15–H29 1.075 1.079 0.100
C17–H30 1.094 1.085 -0.205
C17–H31 1.058 1.092 1.086
C17–H32 1.100 1.090 -0.402

CO/C=C\N(C)C:

Energy above the relaxed shape: 3.572 eV

18
positions, forces
C -2.478 1.648 -0.134 3.302 5.181 -4.958
O -1.163 1.421 0.066 4.091 -3.653 1.446
C -0.954 0.225 0.845 -2.714 0.486 2.241
C 0.051 -0.669 0.923 2.391 3.167 -2.625
N 1.367 -0.511 0.315 -2.266 1.345 -3.452
C 1.966 -1.755 -0.085 -8.871 -3.096 7.406
C 1.278 0.296 -1.067 0.296 -2.627 2.185
H -2.384 2.724 -0.632 -1.074 -2.285 0.422
H -2.878 1.811 0.707 -3.733 1.010 6.466
H -2.940 0.946 -0.673 -1.837 -2.487 -2.357
H -1.792 0.098 1.711 1.809 0.293 -2.299
H 0.206 -1.343 1.676 -0.906 -1.700 1.996
H 2.851 -1.637 -0.295 8.904 1.104 -2.809
H 1.351 -2.410 -0.687 0.059 0.031 -0.681
H 1.984 -2.287 1.012 0.295 0.357 -2.512
H 2.379 0.186 -1.305 -1.666 0.753 -0.824
H 0.951 1.221 -0.682 0.042 1.469 -0.571
H 0.454 -0.166 -1.753 1.877 0.653 0.925

Bond to hydrogen, length, relaxed length, force on H away from its neighbour:
C1–H8 1.189 1.086 -2.329
C1–H9 0.945 1.094 7.505
C1–H10 0.998 1.092 3.871
C3–H11 1.212 1.084 -2.925
C4–H12 1.022 1.081 2.453
C6–H13 0.917 1.088 9.377
C6–H14 1.082 1.098 0.327
C6–H15 1.219 1.087 -2.411
C7–H16 1.132 1.090 -1.521
C7–H17 1.054 1.084 1.068
C7–H18 1.167 1.098 -2.127